Bond dissociation enthalpies (computed, gas phase, 298.15 K, machine-learned potential, ±2 kJ/mol)

CN(C)c1cccc(CCCN)c1:

bond	radicals formed	bond dissociation enthalpy (kJ/mol)
C-N	methyl radical, [CH3] + C[N]c1cccc(CCCN)c1	290.1
C-N	C[N]C + NCCCc1c[c]ccc1	394.1
C-C	CN(C)c1c[c]ccc1 + [CH2]CCN	431.1
C-C	[CH2]c1cccc(N(C)C)c1 + [CH2]CN	328.2
C-C	[CH2]Cc1cccc(N(C)C)c1 + [CH2]N	348.0
C-N	[CH2]CCc1cccc(N(C)C)c1 + amino radical, [NH2]	360.8
C-H	[CH2]N(C)c1cccc(CCCN)c1 + hydrogen atom, [H]	378.9
C-H	CN(C)c1[c]ccc(CCCN)c1 + hydrogen atom, [H]	465.9
C-H	CN(C)c1c[c]cc(CCCN)c1 + hydrogen atom, [H]	468.3
C-H	CN(C)c1cc[c]c(CCCN)c1 + hydrogen atom, [H]	474.7
C-H	CN(C)c1cccc([CH]CCN)c1 + hydrogen atom, [H]	370.8
C-H	CN(C)c1cccc(C[CH]CN)c1 + hydrogen atom, [H]	415.4
C-H	CN(C)c1cccc(CC[CH]N)c1 + hydrogen atom, [H]	387.2
N-H	CN(C)c1cccc(CCC[NH])c1 + hydrogen atom, [H]	415.3
C-H	CN(C)c1[c]c(CCCN)ccc1 + hydrogen atom, [H]	465.5

CN(C)c1cccc(CCCO)c1:

bond	radicals formed	bond dissociation enthalpy (kJ/mol)
C-N	methyl radical, [CH3] + C[N]c1cccc(CCCO)c1	291.3
C-N	C[N]C + OCCCc1c[c]ccc1	394.0
C-C	CN(C)c1c[c]ccc1 + [CH2]CCO	431.6
C-C	[CH2]c1cccc(N(C)C)c1 + [CH2]CO	328.2
C-C	[CH2]Cc1cccc(N(C)C)c1 + [CH2]O	366.2
C-O	[CH2]CCc1cccc(N(C)C)c1 + hydroxyl radical, [OH]	396.8
C-H	[CH2]N(C)c1cccc(CCCO)c1 + hydrogen atom, [H]	376.2
C-H	CN(C)c1[c]ccc(CCCO)c1 + hydrogen atom, [H]	465.8
C-H	CN(C)c1c[c]cc(CCCO)c1 + hydrogen atom, [H]	468.4
C-H	CN(C)c1cc[c]c(CCCO)c1 + hydrogen atom, [H]	474.7
C-H	CN(C)c1cccc([CH]CCO)c1 + hydrogen atom, [H]	371.2
C-H	CN(C)c1cccc(C[CH]CO)c1 + hydrogen atom, [H]	415.4
C-H	CN(C)c1cccc(CC[CH]O)c1 + hydrogen atom, [H]	398.5
O-H	CN(C)c1cccc(CCC[O])c1 + hydrogen atom, [H]	437.3
C-H	CN(C)c1[c]c(CCCO)ccc1 + hydrogen atom, [H]	464.9

CN(C)c1cccc(CCCc2ccccc2)c1:

bond	radicals formed	bond dissociation enthalpy (kJ/mol)
C-N	methyl radical, [CH3] + C[N]c1cccc(CCCc2ccccc2)c1	291.0
C-N	C[N]C + [c]1cccc(CCCc2ccccc2)c1	396.9
C-C	CN(C)c1c[c]ccc1 + [CH2]CCc1ccccc1	434.6
C-C	[CH2]c1cccc(N(C)C)c1 + [CH2]Cc1ccccc1	332.7
C-C	[CH2]Cc1cccc(N(C)C)c1 + benzyl radical, [CH2]c1ccccc1	331.5
C-C	[CH2]CCc1cccc(N(C)C)c1 + phenyl radical, [c]1ccccc1	436.0
C-H	[CH2]N(C)c1cccc(CCCc2ccccc2)c1 + hydrogen atom, [H]	376.8
C-H	CN(C)c1[c]ccc(CCCc2ccccc2)c1 + hydrogen atom, [H]	466.2
C-H	CN(C)c1c[c]cc(CCCc2ccccc2)c1 + hydrogen atom, [H]	468.4
C-H	CN(C)c1cc[c]c(CCCc2ccccc2)c1 + hydrogen atom, [H]	474.4
C-H	CN(C)c1cccc([CH]CCc2ccccc2)c1 + hydrogen atom, [H]	372.9
C-H	CN(C)c1cccc(C[CH]Cc2ccccc2)c1 + hydrogen atom, [H]	413.2
C-H	CN(C)c1cccc(CC[CH]c2ccccc2)c1 + hydrogen atom, [H]	369.6
C-H	CN(C)c1cccc(CCCc2[c]cccc2)c1 + hydrogen atom, [H]	470.3
C-H	CN(C)c1cccc(CCCc2c[c]ccc2)c1 + hydrogen atom, [H]	469.3
C-H	CN(C)c1cccc(CCCc2cc[c]cc2)c1 + hydrogen atom, [H]	471.8
C-H	CN(C)c1[c]c(CCCc2ccccc2)ccc1 + hydrogen atom, [H]	464.6

CN(C)c1cccc(CCF)c1:

bond	radicals formed	bond dissociation enthalpy (kJ/mol)
C-N	methyl radical, [CH3] + C[N]c1cccc(CCF)c1	293.1
C-N	C[N]C + FCCc1c[c]ccc1	396.0
C-C	CN(C)c1c[c]ccc1 + [CH2]CF	433.0
C-C	[CH2]c1cccc(N(C)C)c1 + [CH2]F	336.6
C-F	[CH2]Cc1cccc(N(C)C)c1 + fluorine atom, [F]	475.8
C-H	[CH2]N(C)c1cccc(CCF)c1 + hydrogen atom, [H]	377.2
C-H	CN(C)c1[c]ccc(CCF)c1 + hydrogen atom, [H]	466.6
C-H	CN(C)c1c[c]cc(CCF)c1 + hydrogen atom, [H]	469.7
C-H	CN(C)c1cc[c]c(CCF)c1 + hydrogen atom, [H]	476.2
C-H	CN(C)c1cccc([CH]CF)c1 + hydrogen atom, [H]	375.4
C-H	CN(C)c1cccc(C[CH]F)c1 + hydrogen atom, [H]	418.1
C-H	CN(C)c1[c]c(CCF)ccc1 + hydrogen atom, [H]	465.5

CN(C)c1cccc(CC[N+](=O)[O-])c1:

bond	radicals formed	bond dissociation enthalpy (kJ/mol)
C-N	methyl radical, [CH3] + C[N]c1cccc(CC[N+](=O)[O-])c1	295.7
C-N	C[N]C + O=[N+]([O-])CCc1c[c]ccc1	399.6
C-C	CN(C)c1c[c]ccc1 + [CH2]C[N+](=O)[O-]	438.5
C-C	[CH2]c1cccc(N(C)C)c1 + [CH2][N+](=O)[O-]	334.8
C-H	[CH2]N(C)c1cccc(CC[N+](=O)[O-])c1 + hydrogen atom, [H]	377.2
C-H	CN(C)c1[c]ccc(CC[N+](=O)[O-])c1 + hydrogen atom, [H]	467.0
C-H	CN(C)c1c[c]cc(CC[N+](=O)[O-])c1 + hydrogen atom, [H]	469.7
C-H	CN(C)c1cc[c]c(CC[N+](=O)[O-])c1 + hydrogen atom, [H]	475.6
C-H	CN(C)c1cccc([CH]C[N+](=O)[O-])c1 + hydrogen atom, [H]	374.4
C-H	CN(C)c1cccc(C[CH][N+](=O)[O-])c1 + hydrogen atom, [H]	405.1
C-H	CN(C)c1[c]c(CC[N+](=O)[O-])ccc1 + hydrogen atom, [H]	467.0
C-N	[CH2]Cc1cccc(N(C)C)c1 + O=[N+][O-]	265.6

CN(C)c1cccc(CCc2ccccc2)c1:

bond	radicals formed	bond dissociation enthalpy (kJ/mol)
C-N	methyl radical, [CH3] + C[N]c1cccc(CCc2ccccc2)c1	291.2
C-N	C[N]C + [c]1cccc(CCc2ccccc2)c1	398.1
C-C	CN(C)c1c[c]ccc1 + [CH2]Cc1ccccc1	437.5
C-C	[CH2]c1cccc(N(C)C)c1 + benzyl radical, [CH2]c1ccccc1	282.0
C-C	[CH2]Cc1cccc(N(C)C)c1 + phenyl radical, [c]1ccccc1	438.8
C-H	[CH2]N(C)c1cccc(CCc2ccccc2)c1 + hydrogen atom, [H]	375.4
C-H	CN(C)c1[c]ccc(CCc2ccccc2)c1 + hydrogen atom, [H]	466.2
C-H	CN(C)c1c[c]cc(CCc2ccccc2)c1 + hydrogen atom, [H]	468.5
C-H	CN(C)c1cc[c]c(CCc2ccccc2)c1 + hydrogen atom, [H]	475.0
C-H	CN(C)c1cccc([CH]Cc2ccccc2)c1 + hydrogen atom, [H]	377.5
C-H	CN(C)c1cccc(C[CH]c2ccccc2)c1 + hydrogen atom, [H]	375.5
C-H	CN(C)c1cccc(CCc2[c]cccc2)c1 + hydrogen atom, [H]	469.8
C-H	CN(C)c1cccc(CCc2c[c]ccc2)c1 + hydrogen atom, [H]	470.0
C-H	CN(C)c1cccc(CCc2cc[c]cc2)c1 + hydrogen atom, [H]	471.7
C-H	CN(C)c1[c]c(CCc2ccccc2)ccc1 + hydrogen atom, [H]	465.4

COC(=O)CCc1cccc(-c2ccccc2)c1:

bond	radicals formed	bond dissociation enthalpy (kJ/mol)
C-O	methyl radical, [CH3] + [O]C(=O)CCc1cccc(-c2ccccc2)c1	366.2
C-O	methoxy radical, C[O] + O=[C]CCc1cccc(-c2ccccc2)c1	419.9
C-C	CO[C]=O + [CH2]Cc1cccc(-c2ccccc2)c1	396.0
C-C	[CH2]C(=O)OC + [CH2]c1cccc(-c2ccccc2)c1	311.9
C-C	[CH2]CC(=O)OC + [c]1cccc(-c2ccccc2)c1	432.2
C-C	COC(=O)CCc1c[c]ccc1 + phenyl radical, [c]1ccccc1	493.4
C-H	[CH2]OC(=O)CCc1cccc(-c2ccccc2)c1 + hydrogen atom, [H]	414.4
C-H	COC(=O)[CH]Cc1cccc(-c2ccccc2)c1 + hydrogen atom, [H]	397.3
C-H	COC(=O)C[CH]c1cccc(-c2ccccc2)c1 + hydrogen atom, [H]	374.1
C-H	COC(=O)CCc1[c]ccc(-c2ccccc2)c1 + hydrogen atom, [H]	471.2
C-H	COC(=O)CCc1c[c]cc(-c2ccccc2)c1 + hydrogen atom, [H]	470.6
C-H	COC(=O)CCc1cc[c]c(-c2ccccc2)c1 + hydrogen atom, [H]	471.1
C-H	COC(=O)CCc1cccc(-c2[c]cccc2)c1 + hydrogen atom, [H]	470.5
C-H	COC(=O)CCc1cccc(-c2c[c]ccc2)c1 + hydrogen atom, [H]	470.8
C-H	COC(=O)CCc1cccc(-c2cc[c]cc2)c1 + hydrogen atom, [H]	472.2
C-H	COC(=O)CCc1[c]c(-c2ccccc2)ccc1 + hydrogen atom, [H]	468.9

COC(=O)CCc1cccc(Br)c1:

bond	radicals formed	bond dissociation enthalpy (kJ/mol)
C-O	methyl radical, [CH3] + [O]C(=O)CCc1cccc(Br)c1	369.4
C-O	methoxy radical, C[O] + O=[C]CCc1cccc(Br)c1	421.6
C-C	CO[C]=O + [CH2]Cc1cccc(Br)c1	396.3
C-C	[CH2]C(=O)OC + [CH2]c1cccc(Br)c1	312.4
C-C	[CH2]CC(=O)OC + Brc1c[c]ccc1	433.5
C-Br	COC(=O)CCc1c[c]ccc1 + bromine atom, [Br]	344.3
C-H	[CH2]OC(=O)CCc1cccc(Br)c1 + hydrogen atom, [H]	416.5
C-H	COC(=O)[CH]Cc1cccc(Br)c1 + hydrogen atom, [H]	398.9
C-H	COC(=O)C[CH]c1cccc(Br)c1 + hydrogen atom, [H]	376.8
C-H	COC(=O)CCc1[c]ccc(Br)c1 + hydrogen atom, [H]	473.2
C-H	COC(=O)CCc1c[c]cc(Br)c1 + hydrogen atom, [H]	471.3
C-H	COC(=O)CCc1cc[c]c(Br)c1 + hydrogen atom, [H]	478.0
C-H	COC(=O)CCc1[c]c(Br)ccc1 + hydrogen atom, [H]	475.6